# Computed bond dissociation enthalpy by substituent (gas phase, 298.15 K, from a machine-learned potential, ±2 kJ/mol)

substituent: molecule | product | bond dissociation enthalpy (kJ/mol)
ethyl: CCC1C=CCC=C1 | CCC1C=C[CH]C=C1 + [H] | 316.5
aminomethyl: NCC1C=CCC=C1 | NCC1C=C[CH]C=C1 + [H] | 316.8
methyl: CC1C=CCC=C1 | CC1C=C[CH]C=C1 + [H] | 317.1
propargyl: C#CCC1C=CCC=C1 | C#CCC1C=C[CH]C=C1 + [H] | 317.5
4-fluorophenyl: Fc1ccc(C2C=CCC=C2)cc1 | Fc1ccc(C2C=C[CH]C=C2)cc1 + [H] | 317.9
vinyl: C=CC1C=CCC=C1 | C=CC1C=C[CH]C=C1 + [H] | 318.3
4-nitrophenyl: O=[N+]([O-])c1ccc(C2C=CCC=C2)cc1 | O=[N+]([O-])c1ccc(C2C=C[CH]C=C2)cc1 + [H] | 318.7
trifluoromethoxy: FC(F)(F)OC1C=CCC=C1 | FC(F)(F)OC1C=C[CH]C=C1 + [H] | 321.4

mercapto: NC(C(=O)NCS)c1ccccc1 | N[C](C(=O)NCS)c1ccccc1 + [H] | 318.6
carboxy: NC(C(=O)NCC(=O)O)c1ccccc1 | N[C](C(=O)NCC(=O)O)c1ccccc1 + [H] | 318.7
ethynyl: C#CCNC(=O)C(N)c1ccccc1 | C#CCNC(=O)[C](N)c1ccccc1 + [H] | 319.1
fluoro: NC(C(=O)NCF)c1ccccc1 | N[C](C(=O)NCF)c1ccccc1 + [H] | 320.0
dimethylamino: CN(C)CNC(=O)C(N)c1ccccc1 | CN(C)CNC(=O)[C](N)c1ccccc1 + [H] | 320.3
trifluoromethyl: NC(C(=O)NCC(F)(F)F)c1ccccc1 | N[C](C(=O)NCC(F)(F)F)c1ccccc1 + [H] | 320.9
amino: NCNC(=O)C(N)c1ccccc1 | NCNC(=O)[C](N)c1ccccc1 + [H] | 323.5
vinyl: C=CCNC(=O)C(N)c1ccccc1 | C=CCNC(=O)[C](N)c1ccccc1 + [H] | 325.2

vinyl: C=CCNC(=O)CC=C | C=C[CH]NC(=O)CC=C + [H] | 330.3
methoxycarbonyl: C=CCC(=O)NCC(=O)OC | C=CCC(=O)N[CH]C(=O)OC + [H] | 353.3
carbamoyl: C=CCC(=O)NCC(N)=O | C=CCC(=O)N[CH]C(N)=O + [H] | 360.3
methylsulfonyl: C=CCC(=O)NCS(C)(=O)=O | C=CCC(=O)N[CH]S(C)(=O)=O + [H] | 388.3
ethyl: C=CCC(=O)NCCC | C=CCC(=O)N[CH]CC + [H] | 390.4
tert-butyl: C=CCC(=O)NCC(C)(C)C | C=CCC(=O)N[CH]C(C)(C)C + [H] | 394.7
hydroxy: C=CCC(=O)NCO | C=CCC(=O)N[CH]O + [H] | 407.2
acetoxy: C=CCC(=O)NCOC(C)=O | C=CCC(=O)N[CH]OC(C)=O + [H] | 411.1